Enthalpies of homolysis, calculated (gas phase, 298.15 K, ±0.6 kcal/mol)

C=CC=Cc1ccc(Cl)cc1:

| bond | radicals formed | enthalpy of homolysis (kcal/mol) |
| --- | --- | --- |
| C-C | [CH]=C (vinyl radical) + [CH]=Cc1ccc(Cl)cc1 | 116.7 |
| C-C | [CH]=CC=C + Clc1cc[c]cc1 | 118.6 |
| C-Cl | C=CC=Cc1cc[c]cc1 + [Cl] (chlorine atom) | 97.3 |
| C-H | [CH]=CC=Cc1ccc(Cl)cc1 + [H] (hydrogen atom) | 111.9 |
| C-H | C=[C]C=Cc1ccc(Cl)cc1 + [H] (hydrogen atom) | 96.9 |
| C-H | C=C[C]=Cc1ccc(Cl)cc1 + [H] (hydrogen atom) | 102.3 |
| C-H | C=CC=[C]c1ccc(Cl)cc1 + [H] (hydrogen atom) | 105.4 |
| C-H | C=CC=Cc1[c]cc(Cl)cc1 + [H] (hydrogen atom) | 112.2 |
| C-H | C=CC=Cc1c[c]c(Cl)cc1 + [H] (hydrogen atom) | 114.3 |

CCCOS(=O)(=O)c1ccccc1:

| bond | radicals formed | enthalpy of homolysis (kcal/mol) |
| --- | --- | --- |
| C-C | [CH3] (methyl radical) + [CH2]COS(=O)(=O)c1ccccc1 | 91.5 |
| C-C | [CH2]C (ethyl radical) + [CH2]OS(=O)(=O)c1ccccc1 | 91.3 |
| C-O | [CH2]CC + [O]S(=O)(=O)c1ccccc1 | 90.0 |
| O-S | CCC[O] + O=[S](=O)c1ccccc1 | 81.1 |
| C-S | CCCO[S](=O)=O + [c]1ccccc1 (phenyl radical) | 88.9 |
| C-H | [CH2]CCOS(=O)(=O)c1ccccc1 + [H] (hydrogen atom) | 102.0 |
| C-H | C[CH]COS(=O)(=O)c1ccccc1 + [H] (hydrogen atom) | 99.8 |
| C-H | CC[CH]OS(=O)(=O)c1ccccc1 + [H] (hydrogen atom) | 99.0 |
| C-H | CCCOS(=O)(=O)c1[c]cccc1 + [H] (hydrogen atom) | 114.8 |
| C-H | CCCOS(=O)(=O)c1c[c]ccc1 + [H] (hydrogen atom) | 113.3 |
| C-H | CCCOS(=O)(=O)c1cc[c]cc1 + [H] (hydrogen atom) | 113.1 |

CSCNc1cccc(C#N)c1:

| bond | radicals formed | enthalpy of homolysis (kcal/mol) |
| --- | --- | --- |
| C-S | [CH3] (methyl radical) + N#Cc1cccc(NC[S])c1 | 74.1 |
| C-S | C[S] + [CH2]Nc1cccc(C#N)c1 | 64.9 |
| C-N | [CH2]SC + N#Cc1cccc([NH])c1 | 68.0 |
| C-N | CSC[NH] + N#Cc1c[c]ccc1 | 101.5 |
| C-C | CSCNc1c[c]ccc1 + [C]#N | 134.1 |
| C-H | [CH2]SCNc1cccc(C#N)c1 + [H] (hydrogen atom) | 94.0 |
| C-H | CS[CH]Nc1cccc(C#N)c1 + [H] (hydrogen atom) | 88.5 |
| N-H | CSC[N]c1cccc(C#N)c1 + [H] (hydrogen atom) | 90.4 |
| C-H | CSCNc1[c]ccc(C#N)c1 + [H] (hydrogen atom) | 112.7 |
| C-H | CSCNc1c[c]cc(C#N)c1 + [H] (hydrogen atom) | 113.2 |
| C-H | CSCNc1cc[c]c(C#N)c1 + [H] (hydrogen atom) | 115.5 |
| C-H | CSCNc1[c]c(C#N)ccc1 + [H] (hydrogen atom) | 114.2 |

CC(C)CNC(=O)OCC(F)(F)F:

| bond | radicals formed | enthalpy of homolysis (kcal/mol) |
| --- | --- | --- |
| C-C | [CH3] (methyl radical) + C[CH]CNC(=O)OCC(F)(F)F | 89.2 |
| C-C | C[CH]C (isopropyl radical) + [CH2]NC(=O)OCC(F)(F)F | 83.4 |
| C-N | [CH2]C(C)C + [NH]C(=O)OCC(F)(F)F | 98.9 |
| C-N | CC(C)C[NH] + O=[C]OCC(F)(F)F | 104.3 |
| C-O | CC(C)CN[C]=O + [O]CC(F)(F)F | 99.9 |
| C-O | CC(C)CNC([O])=O + [CH2]C(F)(F)F | 88.2 |
| C-C | [CH2]OC(=O)NCC(C)C + F[C](F)F | 96.9 |
| C-F | CC(C)CNC(=O)OC[C](F)F + [F] (fluorine atom) | 127.1 |
| C-H | [CH2]C(C)CNC(=O)OCC(F)(F)F + [H] (hydrogen atom) | 102.1 |
| C-H | C[C](C)CNC(=O)OCC(F)(F)F + [H] (hydrogen atom) | 97.4 |
| C-H | CC(C)[CH]NC(=O)OCC(F)(F)F + [H] (hydrogen atom) | 95.2 |
| N-H | CC(C)C[N]C(=O)OCC(F)(F)F + [H] (hydrogen atom) | 109.0 |
| C-H | CC(C)CNC(=O)O[CH]C(F)(F)F + [H] (hydrogen atom) | 99.2 |

N#CC=C=O:

| bond | radicals formed | enthalpy of homolysis (kcal/mol) |
| --- | --- | --- |
| C-C | [C]#N + [CH]=C=O | 122.3 |
| C-H | N#C[C]=C=O + [H] (hydrogen atom) | 100.6 |

CC(CN(C)C)OC(=O)Cc1ccc(Cl)cc1:

| bond | radicals formed | enthalpy of homolysis (kcal/mol) |
| --- | --- | --- |
| C-C | [CH3] (methyl radical) + CN(C)C[CH]OC(=O)Cc1ccc(Cl)cc1 | 92.8 |
| C-C | C[CH]OC(=O)Cc1ccc(Cl)cc1 + [CH2]N(C)C | 82.9 |
| C-N | [CH2]C(C)OC(=O)Cc1ccc(Cl)cc1 + C[N]C | 82.2 |
| C-N | C[N]CC(C)OC(=O)Cc1ccc(Cl)cc1 + [CH3] (methyl radical) | 78.9 |
| C-O | C[CH]CN(C)C + [O]C(=O)Cc1ccc(Cl)cc1 | 92.7 |
| C-O | CC([O])CN(C)C + O=[C]Cc1ccc(Cl)cc1 | 100.2 |
| C-C | CC(CN(C)C)O[C]=O + [CH2]c1ccc(Cl)cc1 | 81.6 |
| C-C | [CH2]C(=O)OC(C)CN(C)C + Clc1cc[c]cc1 | 101.5 |
| C-Cl | CC(CN(C)C)OC(=O)Cc1cc[c]cc1 + [Cl] (chlorine atom) | 97.4 |
| C-H | [CH2]C(CN(C)C)OC(=O)Cc1ccc(Cl)cc1 + [H] (hydrogen atom) | 102.9 |
| C-H | C[C](CN(C)C)OC(=O)Cc1ccc(Cl)cc1 + [H] (hydrogen atom) | 100.2 |
| C-H | CC([CH]N(C)C)OC(=O)Cc1ccc(Cl)cc1 + [H] (hydrogen atom) | 91.2 |
| C-H | [CH2]N(C)CC(C)OC(=O)Cc1ccc(Cl)cc1 + [H] (hydrogen atom) | 92.8 |
| C-H | CC(CN(C)C)OC(=O)[CH]c1ccc(Cl)cc1 + [H] (hydrogen atom) | 86.0 |
| C-H | CC(CN(C)C)OC(=O)Cc1[c]cc(Cl)cc1 + [H] (hydrogen atom) | 113.2 |
| C-H | CC(CN(C)C)OC(=O)Cc1c[c]c(Cl)cc1 + [H] (hydrogen atom) | 114.3 |